Enthalpies of isomers of C8H12FNO, calculated (gas phase, 298.15 K, from a machine-learned potential, ±0.2 kcal/mol)

isomer: ΔH relative to the lowest isomer listed (kcal/mol)
CC(=O)N/C=C(\CF)C1CC1: 0.6
CC(=O)N/C=C(/CF)C1CC1: 0.0